Calculated proton affinities (gas phase, 298.15 K, machine-learned potential, ±0.5 kcal/mol):

**CC(=O)OCC(=O)[Si](C)(C)C**

| ion formed | atom | proton affinity (kcal/mol) |
| --- | --- | --- |
| CC(=[OH+])OCC(=O)[Si](C)(C)C | O | 208.8 |

**CSC1CC(C(C)C)C(=O)O1**

| ion formed | atom | proton affinity (kcal/mol) |
| --- | --- | --- |
| CSC1CC(C(C)C)C(=[OH+])O1 | O | 205.7 |
| C[SH+]C1CC(C(C)C)C(=O)O1 | S | 195.4 |
| CSC1CC(C(C)C)C(=O)[OH+]1 | O | 185.5 |

**C=CC(COC)NC=COC**

| ion formed | atom | proton affinity (kcal/mol) |
| --- | --- | --- |
| C=CC(COC)[NH2+]C=COC | N | 231.1 |

**CC(=O)NCNC(=O)CC(N)=O**

| ion formed | atom | proton affinity (kcal/mol) |
| --- | --- | --- |
| CC(=O)NCNC(=[OH+])CC(N)=O | O | 229.0 |
| CC(=[OH+])NCNC(=O)CC(N)=O | O | 228.6 |
| CC(=O)NCNC(=O)CC(N)=[OH+] | O | 222.5 |